Conformers of OB(O)/C=C\OCc1ccc(F)cc1 (computed, gas phase, atoms numbered as in the SMILES, hydrogens last, ±0.4 kJ/mol)

{"conformer": "1", "shape": "H15-O1-B2-O3 179°; O1-B2-O3-H16 0°; O1-B2-C4-C5 -1°; C4-C5-O6-C7 -176°; C5-O6-C7-C8 67°", "energy_above_the_lowest_kj_per_mol": 0.0}
{"conformer": "2", "shape": "H15-O1-B2-O3 179°; O1-B2-O3-H16 180°; O1-B2-C4-C5 -3°; C4-C5-O6-C7 -165°; C5-O6-C7-C8 68°", "energy_above_the_lowest_kj_per_mol": 9.4}
{"conformer": "3", "shape": "H15-O1-B2-O3 -180°; O1-B2-O3-H16 -178°; O1-B2-C4-C5 -176°; C4-C5-O6-C7 160°; C5-O6-C7-C8 -69°", "energy_above_the_lowest_kj_per_mol": 9.4}
{"conformer": "4", "shape": "H15-O1-B2-O3 -179°; O1-B2-O3-H16 -179°; O1-B2-C4-C5 -175°; C4-C5-O6-C7 158°; C5-O6-C7-C8 -68°", "energy_above_the_lowest_kj_per_mol": 9.5}